Distorted molecules, calculated positions (Å) and forces (eV/Å, ±0.009). Atoms in the order of the SMILES, hydrogens last

Nc1ccc(/C=C/C=C/C=C\C=O)cc1

Energy above the relaxed shape: 1.724 eV

atom,x (Å),y (Å),z (Å),Fx (eV/Å),Fy (eV/Å),Fz (eV/Å)
N1,1.515,-5.217,-2.175,2.752,-0.034,-1.744
C2,0.977,-4.118,-1.606,0.355,2.238,0.055
C3,-0.178,-4.161,-0.875,-0.967,-0.246,1.775
C4,-0.704,-3.054,-0.152,1.944,-0.263,-3.237
C5,-0.132,-1.815,-0.419,-0.258,0.234,1.485
C6,-0.710,-0.649,0.289,-0.588,-2.419,-0.292
C7,-0.274,0.586,0.291,-0.836,2.074,0.636
C8,-0.925,1.692,0.971,-4.101,-6.135,1.770
C9,-0.586,2.913,1.032,3.650,4.937,-1.128
C10,-1.309,3.928,1.787,3.703,1.577,-2.578
C11,-0.954,5.246,1.810,-2.855,0.917,2.111
C12,0.177,5.920,1.173,-1.137,-3.760,0.277
O13,0.441,7.048,1.310,0.713,4.172,0.471
C14,1.062,-1.778,-1.184,-1.456,4.810,1.632
C15,1.582,-2.813,-1.783,-0.330,-4.046,-0.329
H16,1.244,-6.100,-1.830,-0.162,-0.750,0.309
H17,2.522,-5.154,-2.501,-2.099,-0.190,0.729
H18,-0.656,-5.109,-0.671,0.034,-0.226,-0.251
H19,-1.629,-3.197,0.300,-1.280,0.064,1.164
H20,-1.609,-0.913,0.853,0.232,0.254,-0.029
H21,0.529,0.889,-0.288,1.737,0.287,-1.069
H22,-1.898,1.343,1.590,2.084,0.850,-1.364
H23,0.396,3.182,0.436,-2.025,-0.201,1.286
H24,-2.151,3.576,2.213,-2.710,-0.775,1.712
H25,-1.658,5.952,2.438,1.560,-1.319,-1.331
H26,0.801,5.274,0.602,0.847,-0.768,-0.924
H27,1.523,-0.750,-1.263,-0.333,-1.365,-0.135
H28,2.454,-2.728,-2.337,1.531,0.083,-0.999

C=C(C)c1cccc(S(=O)(=O)OC)c1

Energy above the relaxed shape: 9.488 eV

atom,x (Å),y (Å),z (Å),Fx (eV/Å),Fy (eV/Å),Fz (eV/Å)
C1,2.504,1.002,2.256,2.598,1.764,5.043
C2,2.221,0.591,1.081,-0.866,-0.613,-2.337
C3,3.207,-0.094,0.189,2.145,-4.773,5.542
C4,0.808,0.891,0.595,18.224,-26.256,-8.898
C5,0.247,1.789,0.804,-19.727,29.679,9.777
C6,-1.239,2.138,0.266,6.567,-0.275,3.323
C7,-1.533,1.147,-0.515,-11.545,4.282,-2.339
C8,-0.967,0.050,-0.889,7.899,-1.745,0.535
S9,-1.520,-0.987,-2.051,1.223,-2.538,2.970
O10,-2.686,-0.566,-2.557,-6.575,2.703,-2.547
O11,-0.508,-1.352,-2.866,4.871,-1.100,-3.765
O12,-1.753,-2.286,-1.256,-0.405,-1.400,1.587
C13,-2.856,-2.347,-0.339,-2.487,4.431,-2.079
C14,0.433,0.021,-0.498,-1.845,-4.226,-0.670
H15,1.865,1.575,2.928,-0.547,-0.353,-0.529
H16,3.500,0.966,2.783,-0.801,-0.458,-1.180
H17,4.310,-0.243,0.712,-2.692,1.188,-1.395
H18,3.003,-1.232,0.093,-0.261,1.581,0.279
H19,3.232,0.180,-0.756,0.411,1.948,-4.283
H20,0.523,2.535,1.741,-0.378,-1.641,-2.572
H21,-1.766,2.935,0.741,-0.363,0.242,-0.478
H22,-2.828,1.339,-1.034,3.702,-0.886,1.415
H23,-2.873,-3.299,0.052,-0.097,-1.844,0.859
H24,-3.858,-2.074,-1.005,2.370,-0.990,1.915
H25,-2.785,-1.507,0.448,0.080,-1.467,-1.000
H26,1.073,-0.949,-0.835,-1.501,2.747,0.826

CC#CC/N=C/C=O

Energy above the relaxed shape: 0.686 eV

atom,x (Å),y (Å),z (Å),Fx (eV/Å),Fy (eV/Å),Fz (eV/Å)
C1,3.060,0.721,-1.422,-0.037,-0.017,-0.025
C2,2.013,0.209,-0.543,0.010,0.007,-0.011
C3,1.149,-0.207,0.186,0.054,-0.003,-0.008
C4,0.089,-0.717,1.052,0.257,-0.014,0.104
N5,-1.105,0.117,0.943,-2.574,-2.775,-1.422
C6,-2.167,-0.575,0.483,1.803,10.581,3.184
C7,-3.394,0.367,0.398,0.589,-2.114,-0.375
O8,-4.442,-0.095,0.014,-0.349,0.378,0.004
H9,2.713,1.608,-1.949,0.008,-0.008,0.002
H10,3.946,0.988,-0.851,0.024,0.009,0.015
H11,3.342,-0.027,-2.162,-0.006,0.016,0.013
H12,-0.123,-1.763,0.808,0.087,0.010,0.029
H13,0.416,-0.671,2.091,0.049,-0.021,0.018
H14,-2.226,-1.502,0.232,-0.220,-5.862,-1.562
H15,-3.279,1.423,0.687,0.305,-0.186,0.034

COP(=O)(C/C=C/CCO)OC

Energy above the relaxed shape: 0.517 eV

atom,x (Å),y (Å),z (Å),Fx (eV/Å),Fy (eV/Å),Fz (eV/Å)
C1,-2.558,-3.453,0.133,-0.016,0.005,0.020
O2,-2.578,-2.029,0.292,-0.011,-0.007,0.001
P3,-1.238,-1.238,0.008,0.054,-0.029,-0.024
O4,-0.531,-1.590,-1.224,-0.025,0.012,0.031
C5,-1.816,0.458,0.119,-0.020,0.009,0.010
C6,-0.671,1.401,0.343,0.021,0.012,-0.016
C7,-0.007,2.007,-0.640,-0.055,-0.016,0.008
C8,1.182,2.890,-0.438,0.132,-0.406,0.318
C9,2.457,2.267,-0.977,0.815,-0.964,-0.082
O10,2.873,1.104,-0.194,-7.207,5.880,4.233
O11,-0.396,-1.507,1.326,-0.042,0.012,-0.011
C12,1.040,-1.510,1.251,0.031,-0.004,-0.016
H13,-3.584,-3.789,0.233,-0.004,0.003,0.001
H14,-1.944,-3.906,0.910,0.004,0.001,0.000
H15,-2.170,-3.715,-0.848,0.012,-0.005,-0.017
H16,-2.326,0.671,-0.821,0.004,0.001,-0.001
H17,-2.546,0.516,0.926,0.007,0.000,0.001
H18,-0.349,1.546,1.369,-0.004,-0.005,0.003
H19,-0.316,1.830,-1.667,0.009,0.001,0.002
H20,1.322,3.100,0.624,-0.038,0.020,-0.001
H21,1.032,3.845,-0.947,0.088,-0.040,-0.032
H22,3.263,3.007,-0.971,-0.040,-0.038,0.038
H23,2.302,1.934,-2.007,-0.026,0.117,-0.006
H24,3.469,0.649,-0.579,6.305,-4.560,-4.469
H25,1.365,-2.167,0.447,0.000,0.018,0.019
H26,1.416,-0.506,1.070,0.008,-0.023,-0.001
H27,1.390,-1.881,2.209,-0.002,0.005,-0.007

CC/C=C\Cc1ccc(OC)cc1

Energy above the relaxed shape: 0.983 eV

atom,x (Å),y (Å),z (Å),Fx (eV/Å),Fy (eV/Å),Fz (eV/Å)
C1,-4.182,-0.009,0.816,-2.090,-2.371,-1.511
C2,-3.251,-0.721,1.795,-0.226,-0.276,-0.178
C3,-2.440,-1.778,1.109,0.015,-0.031,-0.008
C4,-1.110,-1.857,1.015,0.012,0.035,0.031
C5,-0.102,-0.903,1.587,-0.005,0.014,-0.024
C6,0.687,-0.202,0.506,0.008,-0.015,0.012
C7,0.035,0.579,-0.455,0.008,-0.003,0.008
C8,0.741,1.227,-1.451,-0.036,0.015,-0.012
C9,2.131,1.104,-1.516,0.011,0.004,-0.015
O10,2.735,1.772,-2.538,0.012,0.004,-0.011
C11,4.137,1.639,-2.646,-0.009,0.007,0.031
C12,2.799,0.332,-0.575,0.001,-0.016,0.005
C13,2.067,-0.313,0.426,0.013,-0.001,0.004
H14,-4.801,0.729,1.325,-0.211,-0.197,-0.110
H15,-3.610,0.502,0.042,-0.170,-0.208,-0.169
H16,-5.040,-0.935,0.175,2.688,2.934,1.991
H17,-3.851,-1.188,2.581,0.012,0.020,-0.007
H18,-2.606,0.007,2.285,-0.019,0.084,-0.039
H19,-3.020,-2.551,0.613,-0.016,0.026,0.020
H20,-0.690,-2.679,0.446,0.000,-0.015,-0.007
H21,-0.589,-0.164,2.222,0.003,-0.006,0.002
H22,0.595,-1.454,2.222,-0.001,-0.002,0.012
H23,-1.043,0.668,-0.422,-0.003,0.000,-0.004
H24,0.239,1.831,-2.194,0.010,-0.007,0.008
H25,4.425,0.596,-2.791,0.000,-0.005,-0.006
H26,4.427,2.219,-3.515,0.002,0.003,-0.006
H27,4.642,2.032,-1.761,-0.003,-0.002,-0.006
H28,3.872,0.219,-0.603,0.000,-0.001,0.002
H29,2.597,-0.913,1.155,-0.008,0.012,-0.010

CC(C)/C=C\c1cccc(C#N)c1

Energy above the relaxed shape: 0.334 eV

atom,x (Å),y (Å),z (Å),Fx (eV/Å),Fy (eV/Å),Fz (eV/Å)
C1,2.257,1.841,1.335,-0.133,0.088,-0.024
C2,1.498,1.182,0.184,0.610,-1.264,0.179
C3,2.337,1.216,-1.093,-0.023,0.034,-0.024
C4,0.186,1.781,-0.017,1.659,5.670,-0.272
C5,-1.038,1.365,-0.090,-2.063,-1.809,-0.056
C6,-1.403,-0.061,-0.017,-0.387,-0.148,0.000
C7,-2.543,-0.438,0.700,0.010,-0.067,0.001
C8,-2.926,-1.770,0.798,0.027,0.005,-0.007
C9,-2.183,-2.758,0.166,-0.021,0.009,0.006
C10,-1.058,-2.391,-0.573,0.016,-0.032,0.017
C11,-0.290,-3.398,-1.248,-0.038,0.040,0.025
N12,0.331,-4.211,-1.791,0.026,-0.024,-0.021
C13,-0.672,-1.054,-0.669,-0.011,0.007,0.003
H14,2.453,2.890,1.109,-0.015,0.006,-0.011
H15,3.214,1.347,1.496,-0.025,-0.022,-0.033
H16,1.686,1.796,2.260,-0.008,0.001,0.017
H17,1.306,0.142,0.452,0.347,-0.209,0.055
H18,3.294,0.719,-0.937,-0.023,0.008,0.019
H19,2.539,2.248,-1.388,-0.023,0.006,0.009
H20,1.828,0.729,-1.924,-0.003,-0.006,-0.007
H21,0.269,2.972,-0.095,-0.108,-2.376,0.149
H22,-1.874,2.049,-0.172,0.196,0.087,-0.005
H23,-3.128,0.325,1.197,-0.004,0.003,-0.010
H24,-3.804,-2.039,1.366,-0.013,-0.007,0.006
H25,-2.469,-3.797,0.230,0.002,-0.003,-0.003
H26,0.184,-0.794,-1.273,0.005,0.005,-0.017